Computed positions (Å), displacements from the relaxed shape (Å), forces (eV/Å, ±0.009) and work on the way back, half of force times distance (eV), a distorted molecule. Atoms in the order of the SMILES, hydrogens last

## N#C[C@H]1CC[C@@H]1C(N)=O

Positions:
N1 -1.410 -1.603 2.671
C2 -1.290 -0.950 1.740
C3 -1.018 -0.048 0.562
C4 -0.990 1.495 0.796
C5 0.163 1.498 -0.282
C6 0.366 -0.022 -0.024
C7 0.594 -0.886 -1.251
N8 1.733 -1.661 -1.200
O9 -0.127 -0.836 -2.194
H10 -1.718 -0.258 -0.236
H11 -0.591 1.674 1.777
H12 -1.850 2.070 0.606
H13 1.049 2.192 -0.057
H14 -0.245 1.666 -1.274
H15 1.149 -0.198 0.788
H16 2.264 -1.810 -0.418
H17 1.804 -2.320 -1.994

Displacements:
N1 -0.007 -0.005 0.025
C2 -0.029 -0.028 0.023
C3 0.017 0.008 -0.010
C4 -0.048 0.023 -0.005
C5 -0.019 -0.002 -0.027
C6 -0.034 -0.009 -0.003
C7 -0.017 -0.018 -0.005
N8 0.032 0.013 0.029
O9 0.026 -0.024 -0.002
H10 0.018 0.032 -0.008
H11 -0.026 -0.017 -0.020
H12 -0.009 0.020 -0.007
H13 0.019 0.037 0.022
H14 -0.031 0.007 -0.018
H15 0.006 -0.002 0.033
H16 0.015 -0.017 -0.019
H17 -0.032 -0.014 0.004

Forces:
N1 -0.244 -0.977 1.340
C2 0.603 1.837 -2.461
C3 -1.648 -0.443 1.237
C4 1.920 -1.396 -0.501
C5 0.801 1.060 1.073
C6 1.796 0.121 0.819
C7 1.985 0.020 2.243
N8 -1.987 -0.317 -3.558
O9 -1.248 -0.092 -1.605
H10 -0.242 -0.252 -0.108
H11 0.110 0.334 0.402
H12 -1.061 0.491 -0.187
H13 -1.298 -1.077 -0.539
H14 0.128 0.030 -0.109
H15 -0.934 0.238 -1.095
H16 1.128 -0.268 2.050
H17 0.191 0.692 0.996

Work:
N1 -0.020
C2 0.063
C3 0.022
C4 0.061
C5 0.023
C6 0.032
C7 0.023
N8 0.085
O9 0.014
H10 0.006
H11 0.008
H12 -0.010
H13 0.038
H14 0.001
H15 0.021
H16 0.009
H17 0.006

Sum of the work: 0.381 eV. Energy above the relaxed shape: 0.381 eV